## Calculated conformers of CSc1cnnc([Si](C)(C)C)c1OC(F)(F)F (gas phase, atoms numbered as in the SMILES, hydrogens last, ±0.1 kcal/mol)

conformer	shape	energy above the lowest (kcal/mol)
1	C1-S2-C3-C4 -5°; N6-C7-Si8-C9 -75°; C7-C12-O13-C14 -89°; C12-O13-C14-F15 178°	0.00
2	C1-S2-C3-C4 -148°; N6-C7-Si8-C9 167°; C7-C12-O13-C14 -92°; C12-O13-C14-F15 176°	1.55
3	C1-S2-C3-C4 59°; N6-C7-Si8-C9 163°; C7-C12-O13-C14 -91°; C12-O13-C14-F15 61°	2.35
4	C1-S2-C3-C4 -126°; N6-C7-Si8-C9 21°; C7-C12-O13-C14 -106°; C12-O13-C14-F15 -116°	2.63